Distorted molecules: computed positions (nm) and forces (kJ/mol/nm, ±9); atoms in the order of the SMILES, hydrogens last

O=CN(Cc1ccc(F)cc1)C[C@H]1CO1

Energy above the relaxed shape: 44.3 kJ/mol

atom x y z Fx Fy Fz
O1 -0.0757 0.0607 0.3687 -110 1302 1333
C2 -0.0705 -0.0262 0.2875 99 -987 -1561
N3 -0.0689 -0.0063 0.1516 91 -801 967
C4 -0.0634 -0.1165 0.0583 -2125 618 -141
C5 0.0534 -0.1132 -0.0277 2326 -166 -51
C6 0.0455 -0.0854 -0.1624 -942 44 -1506
C7 0.1592 -0.0836 -0.2460 -735 144 1298
C8 0.2807 -0.1071 -0.1868 666 -2 -1623
F9 0.3904 -0.1047 -0.2701 -618 -61 911
C10 0.2946 -0.1362 -0.0539 -292 80 923
C11 0.1820 -0.1360 0.0282 -641 256 -2314
C12 -0.0724 0.1247 0.1016 -1276 2801 721
C13 -0.2067 0.1660 0.0381 373 -1780 1943
C14 -0.2147 0.2512 -0.0744 -490 904 -849
O15 -0.2322 0.1113 -0.0925 57 -140 -70
H16 -0.0663 -0.1320 0.3145 19 -286 -47
H17 -0.1550 -0.1123 -0.0031 325 -50 61
H18 -0.0716 -0.2066 0.1140 161 -816 579
H19 -0.0553 -0.0686 -0.2088 1068 -62 551
H20 0.1524 -0.0586 -0.3487 -37 47 -675
H21 0.3903 -0.1567 -0.0120 548 -75 101
H22 0.1920 -0.1570 0.1295 155 -298 1564
H23 0.0013 0.1431 0.0270 884 -65 -521
H24 -0.0561 0.1965 0.1891 -39 -986 -1087
H25 -0.2911 0.1568 0.1066 61 117 -211
H26 -0.1271 0.2942 -0.1154 892 139 -368
H27 -0.3020 0.3108 -0.0924 -420 121 70

[SiH3]C#CCCc1ccccc1

Energy above the relaxed shape: 39.8 kJ/mol

atom x y z Fx Fy Fz
Si1 -0.1028 -0.2101 -0.3216 253 -1247 -1202
C2 -0.1508 -0.1306 -0.1729 -1095 2000 4137
C3 -0.1800 -0.0767 -0.0634 737 -1349 -3012
C4 -0.2147 -0.0062 0.0592 2294 -1579 1205
C5 -0.1303 0.1212 0.0804 -1363 525 -710
C6 0.0159 0.0959 0.0902 -291 45 490
C7 0.0697 0.0653 0.2173 246 282 -1644
C8 0.2047 0.0402 0.2278 777 32 -855
C9 0.2879 0.0442 0.1135 -1632 207 -167
C10 0.2306 0.0737 -0.0118 -131 -242 1612
C11 0.0948 0.1002 -0.0248 1022 -533 2462
H12 -0.2171 -0.2154 -0.4158 98 1 82
H13 0.0064 -0.1367 -0.3854 180 123 -82
H14 -0.0567 -0.3511 -0.2954 -159 486 -52
H15 -0.3166 0.0126 0.0596 -1884 616 -17
H16 -0.1963 -0.0769 0.1466 -146 735 -935
H17 -0.1545 0.1867 -0.0060 334 -197 436
H18 -0.1731 0.1711 0.1684 396 -81 -60
H19 0.0061 0.0660 0.3024 -377 -57 545
H20 0.2479 0.0191 0.3227 250 -135 541
H21 0.3923 0.0247 0.1212 520 -95 82
H22 0.2926 0.0752 -0.0958 824 71 -1176
H23 0.0548 0.1257 -0.1163 -852 392 -1679